Deprotonation enthalpies of COC(O)C=CCN, computed (gas phase, 298.15 K, ±0.02 eV)

ion formed: atom | deprotonation enthalpy (eV)
COC([O-])C=CCN: O | 15.670